Calculated bond dissociation enthalpy by substituent (isolated molecules, 298.15 K, ±0.017 eV):

substituent: molecule, product, bond dissociation enthalpy (eV)
dimethylamino: C=Cc1cc(N(C)C)ccn1, C=Cc1[c]c(N(C)C)ccn1 + [H], 4.847
acetyl: C=Cc1cc(C(C)=O)ccn1, C=Cc1[c]c(C(C)=O)ccn1 + [H], 4.855
ethyl: C=Cc1cc(CC)ccn1, C=Cc1[c]c(CC)ccn1 + [H], 4.885
phenyl: C=Cc1cc(-c2ccccc2)ccn1, C=Cc1[c]c(-c2ccccc2)ccn1 + [H], 4.886
methyl: C=Cc1cc(C)ccn1, C=Cc1[c]c(C)ccn1 + [H], 4.889
benzyl: C=Cc1cc(Cc2ccccc2)ccn1, C=Cc1[c]c(Cc2ccccc2)ccn1 + [H], 4.890
aminomethyl: C=Cc1cc(CN)ccn1, C=Cc1[c]c(CN)ccn1 + [H], 4.891
methoxy: C=Cc1cc(OC)ccn1, C=Cc1[c]c(OC)ccn1 + [H], 4.892
mercapto: C=Cc1cc(S)ccn1, C=Cc1[c]c(S)ccn1 + [H], 4.904
amino: C=Cc1cc(N)ccn1, C=Cc1[c]c(N)ccn1 + [H], 4.924
methoxycarbonyl: C=Cc1cc(C(=O)OC)ccn1, C=Cc1[c]c(C(=O)OC)ccn1 + [H], 4.934
carboxy: C=Cc1cc(C(=O)O)ccn1, C=Cc1[c]c(C(=O)O)ccn1 + [H], 4.940

dimethylamino: CC#CCN(C)C, [CH3] + [C]#CCN(C)C, 5.402
amino: CC#CCN, [CH3] + [C]#CCN, 5.417
ethyl: CC#CCCC, [CH3] + [C]#CCCC, 5.420
phenyl: CC#CCc1ccccc1, [CH3] + [C]#CCc1ccccc1, 5.422
isopropyl: CC#CCC(C)C, [CH3] + [C]#CCC(C)C, 5.422
H: CC#CC, [CH3] + [C]#CC, 5.427
cyclopropyl: CC#CCC1CC1, [CH3] + [C]#CCC1CC1, 5.429
methylthio: CC#CCSC, [CH3] + [C]#CCSC, 5.443
mercapto: CC#CCS, [CH3] + [C]#CCS, 5.458
acetyl: CC#CCC(C)=O, [CH3] + [C]#CCC(C)=O, 5.467
fluoro: CC#CCF, [CH3] + [C]#CCF, 5.497
methylsulfonyl: CC#CCS(C)(=O)=O, [CH3] + [C]#CCS(C)(=O)=O, 5.519

dimethylamino: CN(C)C(O)(O)CCl, CN(C)C(O)(O)[CH]Cl + [H], 4.294
difluoromethyl: OC(O)(CCl)C(F)F, OC(O)([CH]Cl)C(F)F + [H], 4.313
H: OC(O)CCl, OC(O)[CH]Cl + [H], 4.324
4-nitrophenyl: O=[N+]([O-])c1ccc(C(O)(O)CCl)cc1, O=[N+]([O-])c1ccc(C(O)(O)[CH]Cl)cc1 + [H], 4.329
4-pyridyl: OC(O)(CCl)c1ccncc1, OC(O)([CH]Cl)c1ccncc1 + [H], 4.337
vinyl: C=CC(O)(O)CCl, C=CC(O)(O)[CH]Cl + [H], 4.363